Calculated electron affinities of radicals (isolated molecules, 298.15 K, from a machine-learned potential, ±0.5 kcal/mol)

radical: anion | electron affinity (kcal/mol)
- [C]#CC(N)C[Si](C)(C)C: [C-]#CC(N)C[Si](C)(C)C | 73.9